Bond dissociation enthalpies of C=CC1CCCC(CN)C1, computed (gas phase, 298.15 K, ±0.5 kcal/mol):

bond: radicals formed | bond dissociation enthalpy (kcal/mol)
C-C: C=CC1C[CH]CCC1 + [CH2]N | 81.4
C-H: C=C[C]1CCCC(CN)C1 + hydrogen atom ([H]) | 83.7
C-N: [CH2]C1CCCC(C=C)C1 + amino radical ([NH2]) | 85.8
C-H: C=CC1CCCC([CH]N)C1 + hydrogen atom ([H]) | 92.2
C-H: C=CC1CCC[C](CN)C1 + hydrogen atom ([H]) | 97.9
C-H: C=CC1C[CH]CC(CN)C1 + hydrogen atom ([H]) | 98.9
C-H: C=CC1CC[CH]C(CN)C1 + hydrogen atom ([H]) | 99.1
N-H: C=CC1CCCC(C[NH])C1 + hydrogen atom ([H]) | 99.5
C-H: C=CC1[CH]C(CN)CCC1 + hydrogen atom ([H]) | 99.5
C-H: C=CC1[CH]CCC(CN)C1 + hydrogen atom ([H]) | 99.6
C-C: vinyl radical ([CH]=C) + NCC1C[CH]CCC1 | 99.9
C-H: C=[C]C1CCCC(CN)C1 + hydrogen atom ([H]) | 107.8
C-H: [CH]=CC1CCCC(CN)C1 + hydrogen atom ([H]) | 111.0